## Conformers, calculated (isolated molecules, atoms numbered as in the SMILES, hydrogens last, ±0.1 kcal/mol)

### C#C[C@@H]1COC(=O)[C@@H]1CCO

conformer,shape,relative energy (kcal/mol)
1,C6-C8-C9-C10 50°; C8-C9-C10-O11 47°; C9-C10-O11-H21 -83°; hydrogen bond O11-H···O7 2.15 Å,0.00
2,C6-C8-C9-C10 169°; C8-C9-C10-O11 57°; C9-C10-O11-H21 55°,0.48
3,C6-C8-C9-C10 65°; C8-C9-C10-O11 -78°; C9-C10-O11-H21 72°; hydrogen bond O11-H···O7 2.00 Å,0.55
4,C6-C8-C9-C10 90°; C8-C9-C10-O11 -46°; C9-C10-O11-H21 -32°; hydrogen bond O11-H···O7 2.00 Å,0.90
5,C6-C8-C9-C10 76°; C8-C9-C10-O11 63°; C9-C10-O11-H21 -172°,1.14

### C#C[C@@H]1COC(=O)[C@H]1CCO

conformer,shape,relative energy (kcal/mol)
1,C6-C8-C9-C10 73°; C8-C9-C10-O11 -46°; C9-C10-O11-H21 -52°,0.00
2,C6-C8-C9-C10 -68°; C8-C9-C10-O11 83°; C9-C10-O11-H21 -55°; hydrogen bond O11-H···O7 1.88 Å,0.13
3,C6-C8-C9-C10 -90°; C8-C9-C10-O11 46°; C9-C10-O11-H21 32°; hydrogen bond O11-H···O7 1.99 Å,0.86
4,C6-C8-C9-C10 176°; C8-C9-C10-O11 55°; C9-C10-O11-H21 -87°,0.95
5,C6-C8-C9-C10 -74°; C8-C9-C10-O11 -63°; C9-C10-O11-H21 170°,1.40

### Cc1ccc(C(=N)C[SiH3])cc1

conformer,shape,relative energy (kcal/mol)
1,C4-C5-C6-N7 38°; C5-C6-C8-Si9 82°,0.00
2,C4-C5-C6-N7 -29°; C5-C6-C8-Si9 98°,0.11

### NNc1c(C(=O)O)c2c(c3cn[nH]c13)[C@@H](/C=N/O)CC[C@@H]2O

conformer,shape,relative energy (kcal/mol)
1,H23-N1-N2-C3 95°; N1-N2-C3-C4 -150°; C3-C4-C5-O6 -31°; C4-C5-O7-H26 1°; C9-C15-C16-N17 135°; hydrogen bond N2-H···O6 1.83 Å; hydrogen bond O7-H···O22 1.69 Å,0.00
2,H23-N1-N2-C3 146°; N1-N2-C3-C4 164°; C3-C4-C5-O6 -31°; C4-C5-O7-H26 -180°; C9-C15-C16-N17 -118°; hydrogen bond N2-H···O6 1.88 Å,0.14
3,H23-N1-N2-C3 151°; N1-N2-C3-C4 159°; C3-C4-C5-O6 139°; C4-C5-O7-H26 179°; C9-C15-C16-N17 14°; hydrogen bond O22-H···O6 1.95 Å,1.31
4,H23-N1-N2-C3 95°; N1-N2-C3-C4 -163°; C3-C4-C5-O6 36°; C4-C5-O7-H26 -179°; C9-C15-C16-N17 -116°; hydrogen bond N2-H···O6 1.91 Å,1.89
5,H23-N1-N2-C3 95°; N1-N2-C3-C4 -162°; C3-C4-C5-O6 37°; C4-C5-O7-H26 -179°; C9-C15-C16-N17 138°; hydrogen bond N2-H···O6 1.92 Å,2.72

### NNc1c(C(=O)O)c2c(c3cn[nH]c13)[C@@H](/C=N/O)CC[C@H]2O

conformer,shape,relative energy (kcal/mol)
1,H23-N1-N2-C3 -145°; N1-N2-C3-C4 -165°; C3-C4-C5-O6 29°; C4-C5-O7-H26 180°; C9-C15-C16-N17 -123°; hydrogen bond N2-H···O6 1.87 Å,0.00
2,H23-N1-N2-C3 152°; N1-N2-C3-C4 149°; C3-C4-C5-O6 -144°; C4-C5-O7-H26 -179°; C9-C15-C16-N17 -124°; hydrogen bond O22-H···O6 1.96 Å,0.78
3,H23-N1-N2-C3 149°; N1-N2-C3-C4 151°; C3-C4-C5-O6 28°; C4-C5-O7-H26 -2°; C9-C15-C16-N17 21°; hydrogen bond N2-H···O6 1.82 Å; hydrogen bond O7-H···O22 1.72 Å,2.55
4,H23-N1-N2-C3 150°; N1-N2-C3-C4 163°; C3-C4-C5-O6 -36°; C4-C5-O7-H26 -179°; C9-C15-C16-N17 -128°; hydrogen bond N2-H···O6 1.90 Å,3.36
5,H23-N1-N2-C3 150°; N1-N2-C3-C4 162°; C3-C4-C5-O6 -39°; C4-C5-O7-H26 179°; C9-C15-C16-N17 35°; hydrogen bond N2-H···O6 1.93 Å,5.41

### NNc1c(C(=O)O)c2c(c3cn[nH]c13)[C@@H](/C=N\O)CC[C@H]2O

conformer,shape,relative energy (kcal/mol)
1,H23-N1-N2-C3 -93°; N1-N2-C3-C4 160°; C3-C4-C5-O6 -39°; C4-C5-O7-H26 -179°; C9-C15-C16-N17 -155°; hydrogen bond N2-H···O6 1.95 Å,0.00
2,H23-N1-N2-C3 149°; N1-N2-C3-C4 163°; C3-C4-C5-O6 -38°; C4-C5-O7-H26 179°; C9-C15-C16-N17 -128°; hydrogen bond N2-H···O6 1.93 Å,0.62
3,H23-N1-N2-C3 -92°; N1-N2-C3-C4 158°; C3-C4-C5-O6 139°; C4-C5-O7-H26 178°; C9-C15-C16-N17 -125°; hydrogen bond O22-H···O6 2.10 Å,1.21
4,H23-N1-N2-C3 33°; N1-N2-C3-C4 -155°; C3-C4-C5-O6 34°; C4-C5-O7-H26 180°; C9-C15-C16-N17 -123°; hydrogen bond N2-H···O6 1.90 Å,3.34
5,H23-N1-N2-C3 -92°; N1-N2-C3-C4 160°; C3-C4-C5-O6 -39°; C4-C5-O7-H26 -179°; C9-C15-C16-N17 31°; hydrogen bond N2-H···O6 1.94 Å,3.96